## Computed enthalpies of isomers (isolated molecules, 298.15 K, ±1 kJ/mol)

### C14H25OP

isomer                                       ΔH relative to the lowest isomer listed (kJ/mol)
CP(C)[C@@]12COCC[C@@H]1[C@H]1CCCC[C@@H]1C2   0.0
CP(C)[C@@]12COCC[C@@H]1[C@H]1CCCC[C@H]1C2    3.3
CP(C)[C@@]12COCC[C@@H]1[C@@H]1CCCC[C@H]1C2   7.5
CP(C)[C@@]12COCC[C@@H]1[C@@H]1CCCC[C@@H]1C2  12.7

### C8H13NO2

isomer              ΔH relative to the lowest isomer listed (kJ/mol)
C=CCC/N=C(\CC=O)OC  0.0
C=CCC/N=C(/CC=O)OC  17.7